**Conformers, computed (gas phase, atoms numbered as in the SMILES, hydrogens last, ±0.1 kcal/mol)**

CO[C@@H](O)CC(C)=O

conformer  shape                                                                                                     energy above the lowest (kcal/mol)
1          C1-O2-C3-O4 62°; O2-C3-O4-H13 78°; O2-C3-C5-C6 -59°; C3-C5-C6-C7 120°; hydrogen bond O4-H···O8 1.97 Å     0.00
2          C1-O2-C3-O4 65°; O2-C3-O4-H13 -177°; O2-C3-C5-C6 180°; C3-C5-C6-C7 -173°; hydrogen bond O4-H···O8 2.09 Å  1.84
3          C1-O2-C3-O4 68°; O2-C3-O4-H13 62°; O2-C3-C5-C6 62°; C3-C5-C6-C7 -109°                                     2.47
4          C1-O2-C3-O4 65°; O2-C3-O4-H13 69°; O2-C3-C5-C6 -175°; C3-C5-C6-C7 -56°                                    3.23

C#CC[C@@H](N)C[S@](C)=O

conformer  shape                                                                                                    energy above the lowest (kcal/mol)
1          C2-C3-C4-N5 176°; C3-C4-N5-H14 -69°; C3-C4-C6-S7 163°; C4-C6-S7-C8 170°; hydrogen bond N5-H···O9 2.14 Å  0.00
2          C2-C3-C4-N5 61°; C3-C4-N5-H14 -64°; C3-C4-C6-S7 162°; C4-C6-S7-C8 171°; hydrogen bond N5-H···O9 2.17 Å   0.61
3          C2-C3-C4-N5 175°; C3-C4-N5-H14 174°; C3-C4-C6-S7 166°; C4-C6-S7-C8 173°; hydrogen bond N5-H···O9 2.20 Å  1.08
4          C2-C3-C4-N5 -67°; C3-C4-N5-H14 -66°; C3-C4-C6-S7 160°; C4-C6-S7-C8 170°; hydrogen bond N5-H···O9 2.15 Å  1.89
5          C2-C3-C4-N5 63°; C3-C4-N5-H14 -172°; C3-C4-C6-S7 72°; C4-C6-S7-C8 177°                                   1.96